## Calculated geometry (gas phase, Å, at the energy minimum)

### CN(C)[C@H]1C[C@@](C)(OC(=O)c2ccccc2)C[C@@H]1C(F)(F)F, C16H20F3NO2

42
CN(C)[C@H]1C[C@@](C)(OC(=O)c2ccccc2)C[C@@H]1C(F)(F)F C16H20F3NO2
C 0.686 -2.194 1.036
H 1.587 1.768 0.650
C 0.404 -3.854 2.758
F -0.867 3.391 -2.770
H -0.740 2.632 2.211
C 1.486 0.638 -1.231
H 1.498 2.710 -0.830
H -2.803 2.212 0.863
C -1.550 2.253 -2.568
H 3.245 1.462 -2.129
C 1.126 1.814 -0.327
F -1.810 1.736 -3.778
H 0.695 -4.275 3.710
H -2.858 0.793 -0.192
H -0.744 2.916 -0.238
C 1.062 -2.737 2.263
H -1.149 -5.297 2.416
H -2.859 0.575 1.554
C -0.406 1.870 -0.318
C 0.525 0.854 -2.389
C -0.352 -2.770 0.305
F -2.727 2.599 -2.031
C -0.550 1.556 2.073
N -0.999 1.083 0.769
C -0.634 -4.429 2.030
C -1.010 -3.887 0.805
H -1.817 -4.333 0.241
C 1.405 -0.979 0.565
O 1.036 -0.629 -0.673
H 0.411 -0.038 -3.000
H 3.091 -0.290 -2.312
C -2.453 1.175 0.741
C -0.788 1.282 -1.709
H 0.508 1.361 2.223
C 2.942 0.544 -1.627
H 0.912 1.658 -3.017
H -1.095 1.015 2.844
H -0.641 -2.338 -0.640
H -1.427 0.414 -1.568
H 1.866 -2.270 2.813
O 2.225 -0.389 1.229
H 3.567 0.398 -0.750

Rotational constants (GHz): 0.483, 0.180, 0.167

### CN(C)[C@H]1C[C@H](/C=C\NO)[C@@H](/C=N/O)[C@@]2(CO)CCCC[C@]12NO, C16H30N4O4

54
CN(C)[C@H]1C[C@H](/C=C\NO)[C@@H](/C=N/O)[C@@]2(CO)CCCC[C@]12NO C16H30N4O4
H 2.871 -2.727 0.386
H 4.885 -1.142 -2.421
H 1.977 1.881 -1.056
C -1.172 2.348 0.207
H -4.745 0.905 0.065
N -2.929 0.106 -0.602
C 2.183 -0.545 -1.353
H -0.230 3.665 -1.198
C -0.232 3.509 -0.116
H 1.701 -0.272 -2.288
H -2.134 2.542 -0.263
C -0.612 1.011 -0.308
H -1.348 2.283 1.282
H -0.866 -1.258 -1.801
O -0.101 -0.153 2.579
H -3.802 -1.847 -0.713
C -0.956 -1.438 -0.731
C 0.325 -2.617 1.097
H 1.759 0.677 2.252
H -4.553 -0.578 -1.688
H 3.969 -4.614 1.572
C 1.337 -3.356 1.575
H -4.039 -0.303 1.159
C 1.738 1.902 0.008
H -3.350 1.321 1.064
H 1.235 -3.961 2.464
N 2.564 -3.526 0.931
O 3.596 -3.785 1.881
H -0.629 -2.687 1.605
C -3.810 0.531 0.481
H -1.638 -0.368 0.998
N 3.404 -0.907 -1.311
H -1.611 -2.297 -0.589
H 2.691 1.724 0.513
H 1.228 3.416 1.465
H -0.630 4.429 0.316
O 3.979 -0.879 -2.594
H 0.864 -2.491 -0.917
C -3.598 -0.965 -1.335
C 1.403 -0.607 -0.074
C -1.564 -0.200 -0.078
C 0.723 0.782 1.913
C 0.420 -1.815 -0.177
H 0.376 1.751 2.253
H -3.020 -1.267 -2.202
C 1.196 3.284 0.382
O -1.547 1.563 -2.459
H 0.288 -1.028 2.471
C 0.772 0.746 0.364
H 2.145 -0.845 0.693
H 0.274 1.834 -1.942
H -2.274 1.145 -1.953
N -0.369 1.072 -1.771
H 1.856 4.047 -0.032

Rotational constants (GHz): 0.318, 0.193, 0.167